Acidities (calculated, isolated molecules, 298.15 K, machine-learned potential, ±0.6 kcal/mol)

**CC(=O)OCCCCCC(C)C**

ion formed              atom  deprotonation enthalpy (kcal/mol)
[CH2-]C(=O)OCCCCCC(C)C  C     369.2

**C#CC1CCCC(C(=O)O)C1**

ion formed              atom  deprotonation enthalpy (kcal/mol)
C#CC1CCCC(C(=O)[O-])C1  O     340.5
C#CC1CCC[C-](C(=O)O)C1  C     364.3
[C-]#CC1CCCC(C(=O)O)C1  C     367.1

**C#Cc1ccc2c(N(C)C)c[nH]c2c1**

ion formed                     atom  deprotonation enthalpy (kcal/mol)
C#Cc1ccc2c(N(C)C)c[n-]c2c1     N     344.5
[C-]#Cc1ccc2c(N(C)C)c[nH]c2c1  C     373.2

**Cc1ccc2ccc(C(=O)O)nc2c1**

ion formed                  atom  deprotonation enthalpy (kcal/mol)
Cc1ccc2ccc(C(=O)[O-])nc2c1  O     343.7